Computed conformers (isolated molecules, atoms numbered as in the SMILES, hydrogens last, from a machine-learned potential, ±0.4 kJ/mol)

C[Si](C)(C)C(=O)CC(=O)Br:

conformer,shape,ΔE (kJ/mol)
1,C1-Si2-C5-O6 69°; Si2-C5-C7-C8 61°; C5-C7-C8-O9 1°,0.0
2,C1-Si2-C5-O6 62°; Si2-C5-C7-C8 -47°; C5-C7-C8-O9 128°,1.0
3,C1-Si2-C5-O6 -124°; Si2-C5-C7-C8 -168°; C5-C7-C8-O9 -100°,4.0

C[Si](C)(C)C(=O)CC(=O)C1CCC1:

conformer,shape,ΔE (kJ/mol)
1,C1-Si2-C5-O6 -38°; Si2-C5-C7-C8 76°; C5-C7-C8-O9 -88°; C7-C8-C10-C11 -179°,0.0
2,C1-Si2-C5-O6 39°; Si2-C5-C7-C8 -77°; C5-C7-C8-O9 82°; C7-C8-C10-C11 -78°,0.1
3,C1-Si2-C5-O6 -169°; Si2-C5-C7-C8 66°; C5-C7-C8-O9 -20°; C7-C8-C10-C11 -79°,2.6
4,C1-Si2-C5-O6 -71°; Si2-C5-C7-C8 -64°; C5-C7-C8-O9 23°; C7-C8-C10-C11 -64°,3.3
5,C1-Si2-C5-O6 -67°; Si2-C5-C7-C8 -60°; C5-C7-C8-O9 6°; C7-C8-C10-C11 -140°,5.0